Computed conformers of O=C(Nc1ccccn1)Nc1ncccn1 (isolated molecules, atoms numbered as in the SMILES, hydrogens last, ±0.1 kcal/mol)

conformer: shape, energy above the lowest (kcal/mol)
- 1: O1-C2-N3-C4 0°; C2-N3-C4-C5 0°; O1-C2-N10-C11 -180°; C2-N10-C11-N12 0°; hydrogen bond N3-H···N12 1.91 Å, 0.00
- 2: O1-C2-N3-C4 180°; C2-N3-C4-C5 180°; O1-C2-N10-C11 0°; C2-N10-C11-N12 1°; hydrogen bond N10-H···N9 1.87 Å, 6.93
- 3: O1-C2-N3-C4 0°; C2-N3-C4-C5 -180°; O1-C2-N10-C11 179°; C2-N10-C11-N12 -179°; hydrogen bond N3-H···N16 1.87 Å, 7.67